Enthalpies of isomers (calculated, isolated molecules, 298.15 K)

C14H21N3O2S2 (±0.9 kcal/mol):

isomer	enthalpy above the lowest of these (kcal/mol)
O=S(=O)(N[C@]12C[C@@H]3CCNC[C@H]3[C@H]1CCN2)c1cccs1	9.8
CO[C@]12N[C@H]3CCC[C@H]3[C@H]1CC[C@H]2S[C@H](O)c1ncsn1	6.2
CS[C@]1(CCO)CCC[C@@H](NC(=O)c2cccnc2)NS1	0.0

C18H30N4O (±0.3 kcal/mol):

isomer	enthalpy above the lowest of these (kcal/mol)
C(=N/O/C=N/[C@H]1CN[C@@H]2CCC[C@@H]2C1)/[C@@]12CC[C@H]1CCCCN2	4.0
C(=N/O/C=N\[C@H]1CN[C@H]2CCC[C@H]2C1)/[C@@]12CC[C@@H]1CCCCN2	2.3
C(=N/O/C=N/[C@H]1CN[C@H]2CCC[C@@H]2C1)/[C@]12CC[C@H]1CCCCN2	0.9
C(=N/O/C=N/[C@H]1CN[C@@H]2CCC[C@H]2C1)/[C@@]12CC[C@@H]1CCCCN2	0.0